# Calculated isomers (gas phase, 298.15 K, machine-learned potential, ±0.19 kcal/mol)

## C7H14Si

isomer              ΔH relative to the lowest isomer listed (kcal/mol)
[SiH3]C/C=C\C1CCC1  0.6
[SiH3]C/C=C/C1CCC1  0.0

## C7H11BrO2

isomer                      ΔH relative to the lowest isomer listed (kcal/mol)
O=C1CC[C@@H](CO)C[C@@H]1Br  0.0
O=C1CC[C@@H](CO)C[C@H]1Br   1.6